Calculated conformers (gas phase, atoms numbered as in the SMILES, hydrogens last, machine-learned potential, ±0.1 kcal/mol)

CC#CC/N=C(\CCCl)OC

conformer: shape | energy above the lowest (kcal/mol)
- 1: C3-C4-N5-C6 64°; N5-C6-C7-C8 -108°; C6-C7-C8-Cl9 176°; N5-C6-O10-C11 0° | 0.00
- 2: C3-C4-N5-C6 64°; N5-C6-C7-C8 -107°; C6-C7-C8-Cl9 177°; N5-C6-O10-C11 0° | 0.09
- 3: C3-C4-N5-C6 66°; N5-C6-C7-C8 -109°; C6-C7-C8-Cl9 178°; N5-C6-O10-C11 0° | 0.12
- 4: C3-C4-N5-C6 74°; N5-C6-C7-C8 117°; C6-C7-C8-Cl9 -63°; N5-C6-O10-C11 -2° | 0.45
- 5: C3-C4-N5-C6 78°; N5-C6-C7-C8 -167°; C6-C7-C8-Cl9 179°; N5-C6-O10-C11 0° | 1.34

CC#CC/N=C(/CCl)OC

- 1: C3-C4-N5-C6 76°; N5-C6-C7-Cl8 -112°; N5-C6-O9-C10 -161° | 0.00
- 2: C3-C4-N5-C6 -76°; N5-C6-C7-Cl8 111°; N5-C6-O9-C10 161° | 0.00
- 3: C3-C4-N5-C6 79°; N5-C6-C7-Cl8 109°; N5-C6-O9-C10 166° | 0.28
- 4: C3-C4-N5-C6 -179°; N5-C6-C7-Cl8 108°; N5-C6-O9-C10 168° | 0.28

CC#CC/N=C(\CCl)OC

- 1: C3-C4-N5-C6 -79°; N5-C6-C7-Cl8 -85°; N5-C6-O9-C10 2° | 0.00
- 2: C3-C4-N5-C6 62°; N5-C6-C7-Cl8 -113°; N5-C6-O9-C10 3° | 0.89
- 3: C3-C4-N5-C6 109°; N5-C6-C7-Cl8 -75°; N5-C6-O9-C10 2° | 1.59
- 4: C3-C4-N5-C6 115°; N5-C6-C7-Cl8 -76°; N5-C6-O9-C10 2° | 1.60
- 5: C3-C4-N5-C6 177°; N5-C6-C7-Cl8 81°; N5-C6-O9-C10 -2° | 1.80

CC#CC/N=C(/COC(C)=O)OC

- 1: C3-C4-N5-C6 -75°; N5-C6-C7-O8 115°; C6-C7-O8-C9 177°; C7-O8-C9-C10 178°; N5-C6-O12-C13 164° | 0.00
- 2: C3-C4-N5-C6 -177°; N5-C6-C7-O8 112°; C6-C7-O8-C9 176°; C7-O8-C9-C10 178°; N5-C6-O12-C13 170° | 0.17
- 3: C3-C4-N5-C6 79°; N5-C6-C7-O8 113°; C6-C7-O8-C9 176°; C7-O8-C9-C10 178°; N5-C6-O12-C13 170° | 0.20
- 4: C3-C4-N5-C6 79°; N5-C6-C7-O8 112°; C6-C7-O8-C9 177°; C7-O8-C9-C10 178°; N5-C6-O12-C13 170° | 0.20

CC#CC/N=C(\COC(C)=O)OC

- 1: C3-C4-N5-C6 -49°; N5-C6-C7-O8 -43°; C6-C7-O8-C9 150°; C7-O8-C9-C10 -173°; N5-C6-O12-C13 -3° | 0.00
- 2: C3-C4-N5-C6 67°; N5-C6-C7-O8 147°; C6-C7-O8-C9 -67°; C7-O8-C9-C10 177°; N5-C6-O12-C13 -3° | 0.49
- 3: C3-C4-N5-C6 -99°; N5-C6-C7-O8 43°; C6-C7-O8-C9 68°; C7-O8-C9-C10 177°; N5-C6-O12-C13 -1° | 0.73
- 4: C3-C4-N5-C6 74°; N5-C6-C7-O8 -177°; C6-C7-O8-C9 76°; C7-O8-C9-C10 -175°; N5-C6-O12-C13 3° | 1.35
- 5: C3-C4-N5-C6 -79°; N5-C6-C7-O8 -77°; C6-C7-O8-C9 -179°; C7-O8-C9-C10 180°; N5-C6-O12-C13 0° | 1.76

CC#CC/N=C(\COC(F)(F)F)OC

- 1: C3-C4-N5-C6 77°; N5-C6-C7-O8 77°; C6-C7-O8-C9 -179°; C7-O8-C9-F10 -60°; N5-C6-O13-C14 -1° | 0.00
- 2: C3-C4-N5-C6 67°; N5-C6-C7-O8 144°; C6-C7-O8-C9 -82°; C7-O8-C9-F10 -63°; N5-C6-O13-C14 -2° | 0.24
- 3: C3-C4-N5-C6 70°; N5-C6-C7-O8 60°; C6-C7-O8-C9 82°; C7-O8-C9-F10 -179°; N5-C6-O13-C14 0° | 0.25
- 4: C3-C4-N5-C6 98°; N5-C6-C7-O8 -50°; C6-C7-O8-C9 -82°; C7-O8-C9-F10 55°; N5-C6-O13-C14 0° | 0.47
- 5: C3-C4-N5-C6 -72°; N5-C6-C7-O8 -114°; C6-C7-O8-C9 -180°; C7-O8-C9-F10 59°; N5-C6-O13-C14 3° | 0.51